Computed bonds broken and formed (gas phase, 298.15 K, bond dissociation enthalpies in kcal/mol, machine-learned potential, ±0.5 kcal/mol)

CC(O)c1ccc(Cl)cc1 + hydrogen peroxide (OO) → CC(OO)c1ccc(Cl)cc1 + water (O); broken O-H in CC(O)c1ccc(Cl)cc1 106.6, O-O in hydrogen peroxide (OO) 50.1; formed O-O in CC(OO)c1ccc(Cl)cc1 46.0, H-O in water (O) 118.6; ΔH 156.7 - 164.6 = -7.9 kcal/mol

CC1COC(N(C)C)C1 + chlorine (ClCl) → hydrogen chloride (Cl) + CC1COC(N(C)C)C1Cl; broken H-C in CC1COC(N(C)C)C1 98.5, Cl-Cl in chlorine (ClCl) 57.8; formed H-Cl in hydrogen chloride (Cl) 103.0, C-Cl in CC1COC(N(C)C)C1Cl 82.8; ΔH 156.3 - 185.8 = -29.5 kcal/mol